## Calculated deprotonation enthalpy by substituent (isolated molecules, 298.15 K, ±0.5 kcal/mol)

substituent: molecule; product; deprotonation enthalpy (kcal/mol)
- chloromethyl: O=C(CC(O)CCl)C[N+](=O)[O-]; O=C([CH-][N+](=O)[O-])CC(O)CCl; 321.1
- methyl: CC(O)CC(=O)C[N+](=O)[O-]; CC(O)CC(=O)[CH-][N+](=O)[O-]; 325.7
- hydroxymethyl: O=C(CC(O)CO)C[N+](=O)[O-]; O=C([CH-][N+](=O)[O-])CC(O)CO; 321.3
- 4-chlorophenyl: O=C(CC(O)c1ccc(Cl)cc1)C[N+](=O)[O-]; O=C([CH-][N+](=O)[O-])CC(O)c1ccc(Cl)cc1; 319.7
- methylsulfonyl: CS(=O)(=O)C(O)CC(=O)C[N+](=O)[O-]; CS(=O)(=O)C(O)CC(=O)[CH-][N+](=O)[O-]; 317.6
- H: O=C(CCO)C[N+](=O)[O-]; O=C([CH-][N+](=O)[O-])CCO; 324.7